Proton affinities of C=CCCCCOC, calculated (gas phase, 298.15 K, ±1.9 kJ/mol)

ion formed: atom | proton affinity (kJ/mol)
C=CCCCC[OH+]C: O | 859